Reaction thermochemistry, calculated (gas phase, 298.15 K, from a machine-learned potential, ±0.03 eV)

reaction	type	reaction enthalpy (eV)	ΔG (eV)
CCC1CCCC(S)C1 + ClCl → CCC1CCC(Cl)C(S)C1 + Cl	chlorination of a saturated carbon	-1.375	-1.343